## Calculated conformers (gas phase, atoms numbered as in the SMILES, hydrogens last, ±0.4 kJ/mol)

### CSC[C@](N)(C#N)C(C)=O

| conformer | shape | relative energy (kJ/mol) |
| --- | --- | --- |
| 1 | C1-S2-C3-C4 88°; S2-C3-C4-N5 54°; C3-C4-N5-H16 77°; C3-C4-C8-C9 90° | 0.00 |
| 2 | C1-S2-C3-C4 90°; S2-C3-C4-N5 59°; C3-C4-N5-H16 -52°; C3-C4-C8-C9 -167° | 1.44 |
| 3 | C1-S2-C3-C4 -92°; S2-C3-C4-N5 -179°; C3-C4-N5-H16 -169°; C3-C4-C8-C9 109° | 1.56 |
| 4 | C1-S2-C3-C4 98°; S2-C3-C4-N5 -63°; C3-C4-N5-H16 -176°; C3-C4-C8-C9 50° | 3.50 |
| 5 | C1-S2-C3-C4 -95°; S2-C3-C4-N5 55°; C3-C4-N5-H16 -82°; C3-C4-C8-C9 49° | 4.02 |

### NCC(=O)Cc1ccco1

| conformer | shape | relative energy (kJ/mol) |
| --- | --- | --- |
| 1 | H11-N1-C2-C3 -53°; N1-C2-C3-O4 -1°; C2-C3-C5-C6 38°; C3-C5-C6-C7 -114° | 0.00 |
| 2 | H11-N1-C2-C3 -65°; N1-C2-C3-O4 -7°; C2-C3-C5-C6 -84°; C3-C5-C6-C7 -103° | 1.37 |
| 3 | H11-N1-C2-C3 -27°; N1-C2-C3-O4 14°; C2-C3-C5-C6 -37°; C3-C5-C6-C7 112° | 1.82 |
| 4 | H11-N1-C2-C3 -55°; N1-C2-C3-O4 3°; C2-C3-C5-C6 -130°; C3-C5-C6-C7 -107° | 4.87 |
| 5 | H11-N1-C2-C3 149°; N1-C2-C3-O4 -14°; C2-C3-C5-C6 -68°; C3-C5-C6-C7 -87° | 4.87 |

### C=CC[C@]1(O)C[C@]1(N)Cl

| conformer | shape | relative energy (kJ/mol) |
| --- | --- | --- |
| 1 | C1-C2-C3-C4 -120°; C2-C3-C4-O5 -60°; C3-C4-O5-H15 159°; C6-C7-N8-H18 -76°; hydrogen bond O5-H···N8 2.14 Å | 0.00 |
| 2 | C1-C2-C3-C4 122°; C2-C3-C4-O5 62°; C3-C4-O5-H15 161°; C6-C7-N8-H18 163°; hydrogen bond O5-H···N8 2.15 Å | 0.23 |
| 3 | C1-C2-C3-C4 116°; C2-C3-C4-O5 -65°; C3-C4-O5-H15 159°; C6-C7-N8-H18 163°; hydrogen bond O5-H···N8 2.15 Å | 1.28 |
| 4 | C1-C2-C3-C4 -123°; C2-C3-C4-O5 64°; C3-C4-O5-H15 161°; C6-C7-N8-H18 163°; hydrogen bond O5-H···N8 2.14 Å | 3.19 |
| 5 | C1-C2-C3-C4 -1°; C2-C3-C4-O5 69°; C3-C4-O5-H15 159°; C6-C7-N8-H18 -75°; hydrogen bond O5-H···N8 2.12 Å | 4.08 |

### COc1ccc2c(F)ccc(S)c2c1OC

| conformer | shape | relative energy (kJ/mol) |
| --- | --- | --- |
| 1 | C1-O2-C3-C4 2°; C10-C11-S12-H24 -150°; C13-C14-O15-C16 102° | 0.00 |
| 2 | C1-O2-C3-C4 -106°; C10-C11-S12-H24 154°; C13-C14-O15-C16 -100° | 2.64 |